# Heats of reaction, calculated (gas phase, 298.15 K, machine-learned potential, ±0.03 eV)

reaction: heat of reaction (eV) | Gibbs energy of reaction (eV) | log10 K
- COC(=O)C1COC(CO)C1 + C = CC1COC(CO)C1 + COC=O: 0.422 | 0.286 | -4.8
- COC(=O)C1COC(CO)C1 + ClCl = COC(=O)C1(Cl)COC(CO)C1 + Cl: -1.131 | -1.144 | 19.3
- COC(=O)C1COC(CO)C1 + C = CO + COC(=O)C1COC(C)C1: 0.332 | 0.199 | -3.4
- COC(=O)C1COC(CO)C1 = C=C1CC(C(=O)OC)CO1 + O: 0.293 | -0.236 | 4.0
- CC(F)c1ccc(C#N)cc1 + O = CC(F)c1ccc(C(N)=O)cc1: -0.765 | -0.272 | 4.6
- CC(F)c1ccc(C#N)cc1 + ClCl = CC(F)c1ccc(C#N)c(Cl)c1 + Cl: -1.178 | -1.152 | 19.5
- CC(F)c1ccc(C#N)cc1 + C = CCF + Cc1ccc(C#N)cc1: 0.197 | 0.076 | -1.3
- CC(F)c1ccc(C#N)cc1 + C = C#N + Cc1ccc(C(C)F)cc1: 0.388 | 0.341 | -5.8
- CCC=CC(C)=O + [H][H] = CCC=CC(C)O: -0.516 | -0.147 | 2.5
- CCC=CC(C)=O + ClCl = CC(=O)C=CCCCl + Cl: -1.221 | -1.207 | 20.4
- CCC=CC(C)=O + CO = CCC=CC(C)(O)OC: -0.268 | 0.285 | -4.8
- CCC=CC(C)=O + O = CCC=CC(C)(O)O: -0.106 | 0.391 | -6.6
- CC(O)C(=O)OCCN = C=CC(=O)OCCN + O: 0.513 | 0.032 | -0.5
- CC(O)C(=O)OCCN + O = CC(O)C(=O)O + NCCO: 0.128 | 0.083 | -1.4
- CC(O)C(=O)OCCN + ClCl = NCCOC(=O)C(O)CCl + Cl: -1.194 | -1.156 | 19.5
- CC(O)C(=O)OCCN = CC(=O)C(=O)OCCN + [H][H]: 0.894 | 0.500 | -8.5
- CP(C)c1nc[nH]n1 + O[N+](=O)[O-] = CP(C)c1n[nH]c([N+](=O)[O-])n1 + O: -0.974 | -0.913 | 15.4
- CP(C)c1nc[nH]n1 + ClCl = CP(C)c1n[nH]c(Cl)n1 + Cl: -1.149 | -1.127 | 19.0
- CP(C)c1nc[nH]n1 + ClCl = CP(CCl)c1nc[nH]n1 + Cl: -1.147 | -1.118 | 18.9
- C1CCC2SCSC2C1 + ClCl = ClC12CCCCC1SCS2 + Cl: -1.289 | -1.246 | 21.1
- C1CCC2SCSC2C1 + ClCl = ClC1CCCC2SCSC12 + Cl: -1.349 | -1.318 | 22.3
- C1CCC2SCSC2C1 + OO = O=S1CSC2CCCCC21 + O: -2.287 | -2.244 | 37.9